# Geometry (calculated, isolated molecules, Å, at the energy minimum)

27
C12H13ClO
O 2.71 1.02 0.09
H 1.47 3.09 1.20
C 0.41 -1.87 -1.86
C -0.79 0.57 1.74
H -0.97 0.80 2.79
H 1.09 -1.09 0.01
C -0.70 -2.22 -2.62
C 0.22 -1.35 -0.59
C -2.16 -1.55 -0.84
H 1.89 0.94 -0.41
C 1.19 2.13 1.64
H -1.35 1.63 -0.69
H 0.08 2.81 -0.73
H 2.08 0.19 1.89
H -3.16 -1.43 -0.44
H 1.40 -2.01 -2.26
C 2.35 1.16 1.46
C -1.99 -2.07 -2.11
C -1.06 -1.16 -0.06
H -1.85 -1.21 1.97
C -0.46 2.03 -0.21
C -0.06 1.60 0.99
C -1.26 -0.60 1.29
Cl -0.48 -2.86 -4.21
H -2.84 -2.35 -2.71
H 1.02 2.28 2.71
H 3.24 1.52 1.97

Structure: C=C(/C=C\c1ccc(Cl)cc1)CCO

22
C10H8ClNO2
C 1.95 -1.18 0.09
H 1.74 -1.97 0.81
C 2.49 0.83 -1.74
C -2.65 0.27 1.00
C 3.45 -0.14 -1.45
O -3.77 0.82 -0.94
C -0.32 -0.33 0.50
H -0.38 -1.08 1.28
C 0.97 -0.23 -0.18
N -3.90 0.53 0.24
H -1.89 -0.17 2.89
C -2.77 -0.02 2.29
H 0.53 1.54 -1.33
H -1.44 1.09 -0.61
Cl 4.99 -0.07 -2.23
O -4.96 0.45 0.83
C 1.26 0.78 -1.11
C 3.19 -1.14 -0.53
C -1.42 0.39 0.22
H -3.74 -0.11 2.74
H 3.95 -1.88 -0.31
H 2.72 1.61 -2.45

Structure: C=C(/C=C/c1ccc(Cl)cc1)[N+](=O)[O-]

24
C10H10BFO2
H 0.27 -0.43 2.82
C 0.22 -0.54 1.75
C -1.89 1.33 -0.77
H -2.50 1.15 -1.64
H -0.90 3.92 1.18
H 1.40 -0.42 -3.15
C 0.82 -3.25 -0.62
C 0.78 -1.65 1.21
F -2.34 3.63 -0.94
C -0.47 0.54 1.03
O 1.98 0.26 -0.95
C -0.98 2.90 0.83
C -1.73 2.62 -0.29
O 1.05 -1.12 -2.59
B 1.31 -0.88 -1.28
C 0.90 -1.97 -0.22
H 1.17 -2.38 1.90
H 0.63 -4.06 0.08
C -1.26 0.29 -0.10
H 2.09 0.37 -0.00
H -1.39 -0.72 -0.45
H 0.22 2.05 2.38
H 0.94 -3.51 -1.67
C -0.36 1.85 1.50

Structure: C=C(/C=C\c1ccc(F)cc1)B(O)O

27
C12H13FO
H -0.35 -0.95 -2.63
C 1.19 1.58 1.69
F 4.04 1.30 3.88
C 3.35 -0.13 2.15
C -1.40 -0.91 -2.35
H 2.00 2.76 3.31
H -3.43 -1.46 -0.93
O -3.17 -2.28 -1.38
H -3.06 1.85 -1.05
C 1.34 0.43 0.90
H -1.08 1.52 0.16
C -1.78 -2.20 -1.63
H -1.22 -2.29 -0.70
C 2.43 -0.41 1.14
H -1.55 -3.06 -2.26
C -1.69 0.30 -1.51
H -3.52 0.76 -2.47
H 0.37 2.26 1.52
C 0.40 0.07 -0.16
H 0.69 -0.79 -0.76
C -0.77 0.68 -0.44
H 2.56 -1.30 0.54
H 4.19 -0.77 2.34
C 2.10 1.87 2.69
H -1.98 -0.85 -3.27
C -2.82 1.01 -1.68
C 3.16 1.01 2.91

Structure: C=C(/C=C/c1ccc(F)cc1)CCO

27
C12H13FO
H 0.82 1.71 -2.45
O -1.31 3.06 0.91
C 0.12 -0.12 -1.81
H 0.91 1.89 1.81
H 1.90 -1.32 -0.17
H -1.49 1.37 1.99
H 0.54 0.27 1.21
C 0.91 -1.75 -0.09
C 1.85 2.80 -0.37
H -2.60 -3.32 0.19
C 1.04 1.73 -0.31
C 0.66 1.09 -1.57
H -0.81 3.37 0.15
F -0.80 -4.37 1.71
C -1.39 -1.81 -0.77
H -0.16 -0.33 -2.84
H -1.59 1.11 0.25
C -0.12 -1.22 -0.86
H 2.25 3.15 -1.31
H 1.49 -3.22 1.39
H 2.14 3.34 0.53
C -1.63 -2.87 0.10
C -0.58 -3.34 0.86
C 0.70 -2.81 0.79
H -2.20 -1.43 -1.38
C -1.07 1.67 1.03
C 0.42 1.34 1.01

Structure: C=C(/C=C\c1ccc(F)cc1)CCO